Electron affinities of radicals (calculated, gas phase, 298.15 K, ±2 kJ/mol)

| radical | anion | electron affinity (kJ/mol) |
| --- | --- | --- |
| CP(C)C1CN=N[N]1 | CP(C)C1CN=N[N-]1 | 214.9 |
| [CH2]S(=O)(=O)N1CCN=N1 | [CH2-]S(=O)(=O)N1CCN=N1 | 261.7 |